Geometry and vibrations (calculated, gas phase, Å, at the energy minimum)

COO[C@@H]1CCC[C@H]1CO, C7H14O3

Frequencies (harmonic, cm-1): 55, 64, 105, 129, 189, 206, 224, 278, 329, 373, 393, 426, 470, 547, 571, 648, 812, 849, 869, 888, 934, 958, 998, 1017, 1043, 1045, 1068, 1104, 1133, 1138, 1185, 1206, 1209, 1220, 1260, 1270, 1281, 1318, 1332, 1339, 1353, 1357, 1382, 1408, 1455, 1464, 1481, 1493, 1499, 1515, 1516, 1533, 3007, 3025, 3032, 3040, 3044, 3051, 3051, 3068, 3097, 3110, 3116, 3120, 3141, 3763
Zero-point energy: 553.9 kJ/mol
Entropy at 298.15 K (vibrations below 60 cm^-1 counted as 60): 426.2 J/(mol K)
Rotational constants (GHz): 1.842, 1.065, 0.761

24
C7H14O3
H 3.293 -1.985 -1.200
H -1.070 -1.329 -0.425
H -1.182 2.356 0.661
C -0.155 0.782 1.721
C -0.946 -0.245 -0.371
O 1.525 -1.756 -0.301
H 0.602 1.450 2.128
H -0.392 0.031 2.478
C 2.914 -1.476 -0.317
H -1.744 0.051 -2.337
H 1.012 0.681 -0.111
H -2.863 0.823 -0.274
H -0.748 1.387 -1.758
C -0.833 0.295 -1.785
C 0.319 0.059 0.463
C -2.105 0.416 0.396
O 1.007 -1.110 0.895
C -1.432 1.481 1.264
O 0.292 -0.212 -2.482
H 0.668 -0.922 -1.951
H 3.096 -0.404 -0.403
H -2.595 -0.317 1.038
H -2.053 1.816 2.092
H 3.390 -1.870 0.578

CC(=O)OC(=S)Cc1ccc(F)cc1, C10H9FO2S

Frequencies (harmonic, cm-1): 22, 45, 50, 76, 89, 115, 167, 204, 242, 338, 355, 370, 422, 424, 434, 479, 516, 569, 594, 644, 650, 718, 779, 787, 835, 850, 863, 913, 929, 964, 982, 1023, 1036, 1068, 1108, 1128, 1179, 1207, 1220, 1225, 1265, 1269, 1321, 1342, 1364, 1409, 1448, 1470, 1477, 1485, 1553, 1644, 1659, 1827, 3062, 3080, 3133, 3141, 3178, 3185, 3191, 3216, 3216
Zero-point energy: 445.9 kJ/mol
Entropy at 298.15 K (vibrations below 60 cm^-1 counted as 60): 486.6 J/(mol K)
Rotational constants (GHz): 1.006, 0.391, 0.330

23
C10H9FO2S
C 0.819 1.917 -0.745
O 0.593 1.051 -1.789
C 0.429 -1.025 0.163
C -0.681 -1.725 -0.315
H -1.182 2.191 -0.145
H 2.442 -0.365 -0.147
C 1.374 -0.070 -1.953
H -0.651 -2.163 -1.304
H -0.124 3.593 0.142
H -2.690 -2.404 0.102
H -0.818 -0.172 3.220
C -1.842 -1.294 1.720
O 1.842 1.942 -0.125
H -0.700 3.199 -1.504
C 0.374 -0.465 1.437
C -1.825 -1.865 0.458
F -2.946 -1.425 2.473
H 1.224 0.086 1.813
C -0.764 -0.597 2.229
H 2.034 -1.835 -1.029
S 1.808 -0.500 -3.445
C -0.372 2.797 -0.550
C 1.654 -0.869 -0.704

CP(C)N1C[C@@H](CCCc2cnno2)[C@@H]2NCS[C@@]2(N)C1, C13H24N5OPS

Frequencies (harmonic, cm-1): 15, 24, 40, 46, 61, 80, 86, 123, 137, 169, 178, 194, 196, 210, 224, 242, 267, 284, 298, 313, 326, 334, 340, 360, 374, 393, 425, 455, 460, 492, 515, 568, 624, 638, 653, 682, 684, 690, 712, 719, 735, 782, 807, 820, 822, 857, 864, 878, 884, 901, 916, 941, 946, 959, 963, 970, 980, 999, 1028, 1040, 1069, 1082, 1103, 1112, 1116, 1129, 1138, 1152, 1175, 1191, 1201, 1209, 1239, 1251, 1268, 1285, 1288, 1291, 1310, 1314, 1327, 1334, 1347, 1351, 1361, 1368, 1375, 1393, 1400, 1405, 1426, 1438, 1461, 1464, 1475, 1478, 1489, 1493, 1495, 1498, 1502, 1504, 1508, 1623, 1625, 2928, 2983, 3002, 3024, 3028, 3028, 3047, 3053, 3060, 3079, 3084, 3088, 3094, 3098, 3108, 3111, 3113, 3119, 3128, 3156, 3287, 3472, 3475, 3585
Zero-point energy: 998.5 kJ/mol
Entropy at 298.15 K (vibrations below 60 cm^-1 counted as 60): 639.3 J/(mol K)
Rotational constants (GHz): 0.360, 0.173, 0.136

45
C13H24N5OPS
H -2.936 3.844 2.705
H -2.025 4.094 1.206
H -1.700 -3.822 -0.433
P -1.390 2.011 2.386
N 2.234 -5.019 -1.095
N 1.089 -0.222 -2.504
H 0.571 -0.874 0.148
H 0.093 -2.469 1.639
H 1.927 -0.450 -1.977
H 0.810 2.434 3.308
H -1.826 -1.636 -1.583
H 2.635 1.924 -0.218
C -0.187 -3.309 1.005
S 1.322 2.473 -2.426
N 2.958 -4.065 -0.731
C -0.307 2.306 -0.145
H 1.634 1.144 0.830
H 2.375 0.756 -3.845
H 0.635 0.941 -4.177
C -2.523 3.347 1.827
H -0.755 0.620 -2.122
O 0.948 -4.859 -0.470
H -0.510 -4.116 1.664
H 0.307 3.812 2.304
C 0.763 1.585 -0.957
C -1.337 -2.923 0.066
H -3.353 2.915 1.268
N 1.923 1.211 -0.141
H -0.392 3.577 3.909
C -0.313 -0.623 -0.444
H -2.201 0.352 -0.138
H -2.161 -2.550 0.677
C -1.285 0.159 0.446
C 1.392 0.867 -3.400
C -0.031 3.061 3.018
N -0.703 1.409 0.938
H -0.236 -2.350 -1.694
C -0.942 -1.898 -0.995
C 2.269 -3.229 0.117
H -1.154 2.555 -0.798
H -1.574 -0.433 1.315
C 1.024 -3.747 0.265
H 0.087 3.232 0.272
H 2.712 -2.344 0.533
C 0.131 0.311 -1.554

CP(C)N1C[C@@H](CCCc2cnno2)[C@@H]2NCS[C@]2(N)C1, C13H24N5OPS

Frequencies (harmonic, cm-1): 13, 28, 33, 50, 70, 79, 89, 112, 145, 177, 185, 204, 209, 234, 240, 246, 257, 276, 288, 304, 313, 332, 343, 351, 378, 407, 429, 459, 484, 506, 536, 552, 629, 631, 646, 649, 684, 687, 704, 723, 731, 759, 794, 818, 830, 856, 861, 865, 868, 898, 907, 924, 953, 964, 970, 979, 989, 1009, 1034, 1048, 1065, 1082, 1087, 1106, 1118, 1126, 1139, 1158, 1175, 1183, 1194, 1217, 1244, 1250, 1258, 1270, 1280, 1287, 1309, 1319, 1326, 1333, 1341, 1353, 1374, 1383, 1386, 1394, 1400, 1405, 1412, 1436, 1462, 1468, 1473, 1476, 1484, 1489, 1494, 1498, 1499, 1502, 1513, 1620, 1636, 2944, 2963, 3022, 3023, 3024, 3025, 3041, 3054, 3060, 3065, 3069, 3085, 3096, 3105, 3107, 3109, 3110, 3128, 3129, 3140, 3296, 3469, 3505, 3579
Zero-point energy: 998.3 kJ/mol
Entropy at 298.15 K (vibrations below 60 cm^-1 counted as 60): 634.8 J/(mol K)
Rotational constants (GHz): 0.384, 0.204, 0.156

45
C13H24N5OPS
H -3.929 -0.500 -0.890
C 0.775 2.161 -1.648
H 4.077 0.492 -2.218
C -2.382 -1.524 0.210
H 3.215 1.636 -3.254
H -0.568 -2.192 -0.723
H -2.895 -2.481 0.085
C -2.843 -0.584 -0.913
C 0.186 -0.338 2.039
N 1.558 0.588 3.812
H -0.667 -2.544 0.984
H -1.835 1.539 1.436
H -1.868 1.936 3.163
H 3.104 1.542 1.640
H -3.984 -2.337 -3.194
H 1.849 -1.572 0.188
C -1.297 1.451 2.378
H 2.297 -0.097 3.931
N -1.050 0.064 2.708
H 0.521 -1.284 2.478
C -2.440 -1.059 -2.263
S 0.340 2.302 2.166
C 1.236 0.741 2.389
C 2.484 0.657 1.500
H 0.898 2.885 -2.456
O -1.238 -0.703 -2.727
H -0.855 0.017 3.702
H -0.488 0.354 0.128
C 3.098 0.910 -2.448
P 2.441 1.779 -0.972
N -2.142 -1.979 -4.240
H -2.439 0.418 -0.770
N -1.097 -1.329 -4.016
C -0.876 -1.773 0.239
C -3.024 -1.857 -3.191
H 0.165 2.615 -0.868
C 1.344 -0.658 -0.157
N 2.197 0.484 0.100
C -0.014 -0.541 0.537
H 0.269 1.283 -2.052
H 1.889 1.466 4.189
H 1.188 -0.766 -1.230
H 2.440 0.115 -2.800
H 3.059 -0.209 1.863
H -2.698 -1.104 1.164

CP(C)N1C[C@@H](CCCc2cnno2)[C@H]2NCS[C@@]2(N)C1, C13H24N5OPS

Frequencies (harmonic, cm-1): 21, 27, 33, 50, 61, 70, 86, 112, 121, 140, 161, 172, 181, 197, 208, 216, 238, 262, 268, 277, 287, 319, 339, 354, 393, 396, 406, 436, 469, 490, 515, 587, 641, 647, 656, 675, 689, 692, 694, 716, 734, 754, 812, 816, 821, 832, 848, 866, 888, 893, 911, 934, 952, 962, 981, 984, 998, 1018, 1043, 1050, 1070, 1076, 1101, 1112, 1114, 1129, 1143, 1167, 1171, 1187, 1212, 1225, 1228, 1262, 1275, 1282, 1296, 1306, 1313, 1324, 1330, 1334, 1337, 1350, 1361, 1363, 1378, 1394, 1402, 1418, 1424, 1440, 1457, 1459, 1473, 1475, 1484, 1494, 1498, 1500, 1509, 1513, 1521, 1622, 1665, 2960, 2967, 3016, 3020, 3023, 3027, 3029, 3030, 3042, 3051, 3060, 3072, 3075, 3091, 3100, 3109, 3114, 3119, 3134, 3146, 3300, 3486, 3493, 3576
Zero-point energy: 996.6 kJ/mol
Entropy at 298.15 K (vibrations below 60 cm^-1 counted as 60): 654.7 J/(mol K)
Rotational constants (GHz): 0.441, 0.110, 0.097

45
C13H24N5OPS
N -0.870 0.883 1.352
H -2.024 3.620 1.771
H 1.042 0.109 1.089
H 3.626 -2.040 -1.382
C 4.484 0.581 -3.179
H -1.667 -2.037 -0.845
C -0.979 3.583 2.083
H -1.740 2.275 4.653
C -2.594 -0.408 0.195
N -3.350 -0.277 -1.033
H -2.621 -3.427 0.996
C -2.268 -2.616 1.631
C 4.284 -0.729 -2.893
H -4.073 0.426 -0.934
H 2.502 0.149 -0.993
C 2.084 -0.565 -1.706
H -0.346 3.902 1.255
H -0.661 -1.445 1.806
H -2.168 -2.969 2.653
H 3.884 1.445 -2.971
H -0.837 4.290 2.902
H 0.659 1.409 -0.036
H -3.823 -1.148 -1.239
C 3.196 -1.475 -2.211
H 1.682 0.017 -2.540
H 1.347 -1.931 -0.208
N -1.026 -2.098 1.119
N 5.687 0.671 -3.842
N 6.207 -0.461 -3.969
H 2.791 -2.212 -2.909
C -1.363 -1.328 -0.068
C -2.121 0.990 0.627
O 5.325 -1.419 -3.361
C -1.838 1.585 3.814
S -3.488 -1.232 1.583
P -0.465 1.911 2.655
H -2.878 1.458 1.254
H 0.583 -2.096 -1.776
C -0.201 -0.495 -0.588
H -2.824 1.718 3.368
H -1.763 0.567 4.193
C 0.244 0.528 0.471
C 0.961 -1.363 -1.058
H -2.006 1.606 -0.276
H -0.595 0.048 -1.453

CP(C)N1C[C@@H](CCCc2cnno2)[C@H]2NCS[C@]2(N)C1, C13H24N5OPS

Frequencies (harmonic, cm-1): 15, 34, 45, 62, 64, 90, 114, 118, 143, 157, 180, 200, 207, 210, 219, 230, 248, 268, 276, 296, 299, 332, 338, 345, 382, 403, 405, 455, 493, 505, 547, 615, 640, 647, 658, 666, 676, 689, 694, 712, 720, 762, 808, 821, 834, 862, 872, 878, 883, 900, 911, 938, 948, 960, 971, 972, 985, 1003, 1025, 1050, 1063, 1085, 1090, 1094, 1113, 1129, 1137, 1155, 1190, 1196, 1214, 1230, 1242, 1252, 1275, 1288, 1301, 1310, 1314, 1324, 1327, 1340, 1347, 1351, 1358, 1369, 1386, 1399, 1406, 1413, 1419, 1438, 1462, 1463, 1474, 1478, 1483, 1484, 1494, 1495, 1504, 1506, 1513, 1618, 1620, 2948, 2984, 3003, 3024, 3026, 3026, 3039, 3046, 3062, 3079, 3085, 3096, 3099, 3100, 3111, 3112, 3120, 3120, 3122, 3157, 3264, 3472, 3491, 3572
Zero-point energy: 999.4 kJ/mol
Entropy at 298.15 K (vibrations below 60 cm^-1 counted as 60): 637.4 J/(mol K)
Rotational constants (GHz): 0.324, 0.188, 0.144

45
C13H24N5OPS
H -0.337 -4.747 -0.534
C 1.270 1.406 -3.530
H 1.194 0.152 0.549
H -2.619 1.561 -0.254
C -1.824 1.927 2.277
S 2.391 0.113 -2.755
H 0.972 1.017 -4.500
N -0.100 -1.729 -0.120
C 1.177 -0.197 -1.451
H 2.223 -2.555 1.456
H -1.904 1.554 3.300
H 0.417 -5.276 0.968
N 0.115 1.577 -2.681
H -0.443 0.449 1.559
H 0.911 2.640 0.995
C -1.371 -1.344 -0.738
C 1.314 -2.588 2.059
H 1.818 2.334 -3.652
H 0.811 -2.260 -1.965
C -1.374 0.114 -1.224
H -2.806 2.330 2.018
H 0.370 2.197 -1.919
C -1.598 1.192 -0.136
H -2.168 -1.518 -0.018
H -2.220 0.196 -1.910
H 1.366 -4.358 -0.213
H 1.427 -3.376 2.804
P -0.195 -2.938 1.084
C -0.138 0.267 -2.110
C -1.452 0.788 1.331
C 1.010 -1.664 -1.066
H 1.919 -2.042 -0.599
H 1.197 -1.642 2.586
O -1.117 4.107 3.044
C 0.379 -4.467 0.238
C -0.842 3.045 2.282
C 0.359 3.253 1.686
H -0.956 2.049 -0.334
N 0.812 4.482 2.112
H -2.109 -0.053 1.553
N -0.009 5.009 2.896
H 2.504 0.753 -0.234
N 1.500 0.638 -0.288
H -0.295 -0.412 -2.957
H -1.576 -1.985 -1.609